## Calculated conformers (isolated molecules, atoms numbered as in the SMILES, hydrogens last, ±0.4 kJ/mol)

### C(=C\[C@]12CCOC[C@H]1CCCO2)/c1c[nH]nn1

conformer	shape	energy above the lowest (kJ/mol)
1	C1-C2-C3-C4 -110°; C2-C1-C13-C14 178°	0.00
2	C1-C2-C3-C4 124°; C2-C1-C13-C14 -2°	4.61
3	C1-C2-C3-C4 -3°; C2-C1-C13-C14 176°	8.26
4	C1-C2-C3-C4 -96°; C2-C1-C13-C14 -177°	9.67
5	C1-C2-C3-C4 111°; C2-C1-C13-C14 4°	9.97

### C(=C\[C@]12CCOC[C@@H]1CCCO2)/c1c[nH]nn1

conformer	shape	energy above the lowest (kJ/mol)
1	C1-C2-C3-C4 -85°; C2-C1-C13-C14 -179°; C2 on C3 axial; O12 on C3 equatorial; C9 on C8 equatorial; C2 on C3 axial; C4 on C3 equatorial; C7 on C8 equatorial	0.00
2	C1-C2-C3-C4 -87°; C2-C1-C13-C14 -2°; C2 on C3 axial; O12 on C3 equatorial; C9 on C8 equatorial; C2 on C3 axial; C4 on C3 equatorial; C7 on C8 equatorial	4.88
3	C1-C2-C3-C4 118°; C2-C1-C13-C14 1°; C2 on C3 axial; O12 on C3 equatorial; C9 on C8 equatorial; C2 on C3 axial; C4 on C3 equatorial; C7 on C8 equatorial	9.31

### CC(=O)N/C=N/CCN

conformer	shape	energy above the lowest (kJ/mol)
1	C1-C2-N4-C5 180°; C2-N4-C5-N6 -180°; C5-N6-C7-C8 117°; N6-C7-C8-N9 -64°; C7-C8-N9-H19 -59°	0.00
2	C1-C2-N4-C5 -178°; C2-N4-C5-N6 -180°; C5-N6-C7-C8 126°; N6-C7-C8-N9 60°; C7-C8-N9-H19 -50°	1.49
3	C1-C2-N4-C5 -1°; C2-N4-C5-N6 -178°; C5-N6-C7-C8 -115°; N6-C7-C8-N9 63°; C7-C8-N9-H19 173°	3.53
4	C1-C2-N4-C5 180°; C2-N4-C5-N6 -178°; C5-N6-C7-C8 101°; N6-C7-C8-N9 -71°; C7-C8-N9-H19 -76°	4.95
5	C1-C2-N4-C5 178°; C2-N4-C5-N6 179°; C5-N6-C7-C8 -121°; N6-C7-C8-N9 -178°; C7-C8-N9-H19 69°	4.98